Calculated tautomeric equilibria (gas phase, 298.15 K, from a machine-learned potential, ±1.7 kJ/mol)

| tautomer A | tautomer B | ΔH (A to B) (kJ/mol) | ΔG (A to B) (kJ/mol) | B at equilibrium (%) |
| --- | --- | --- | --- | --- |
| CC(=O)Nc1ccc(C(F)(F)F)cc1 | C=C(O)Nc1ccc(C(F)(F)F)cc1 | 99.9 | 102.6 | <1 |
| CC(=O)NN1C=CC=CC1 | CC(O)=NN1C=CC=CC1 | 22.7 | 25.7 | <1 |
| CC(=O)NN1C=CC=CC1 | C=C(O)NN1C=CC=CC1 | 98.1 | 99.9 | <1 |
| C=C(C)CC(=N)CN | C=C(C)CC(N)=CN | 2.2 | 2.1 | 30 |
| C=C(C)CC(=N)CN | C=C(C)CC(N)C=N | 13.3 | 14.3 | <1 |
| C=C(C)CC(=N)CN | C=C(C)C=C(N)CN | -3.5 | -0.8 | 58 |